**Electron affinities of radicals (calculated, gas phase, 298.15 K, machine-learned potential, ±0.5 kcal/mol)**

radical	anion	electron affinity (kcal/mol)
[NH]C=COC(F)(F)F	[NH-]C=COC(F)(F)F	39.1